Geometry, computed (isolated molecules, Å, at the energy minimum)

34
C14H20
C -2.73 0.73 -2.12
H 2.73 0.54 4.25
C -0.86 -0.18 -0.74
C 1.08 0.24 0.70
H 3.08 0.28 -0.03
C 0.34 -0.10 1.83
H -1.18 -2.35 -2.38
H 0.29 -0.49 -3.29
H 1.15 -1.12 3.51
H -3.47 0.44 -1.37
H -2.73 -1.98 -1.64
C -2.01 -1.65 -2.38
H -1.59 -0.74 2.53
H 0.21 0.30 3.93
C -0.57 0.18 -3.23
H 2.55 1.78 0.70
H 4.13 0.79 2.23
C 2.24 0.71 3.28
C 3.16 0.31 2.13
H -0.21 1.20 -3.10
H -2.49 -1.70 -3.36
C -1.59 -0.51 0.41
H -1.10 0.13 -4.18
C 2.52 0.69 0.81
H -3.21 0.71 -3.10
C -1.53 -0.23 -2.11
H -2.41 1.75 -1.91
C 0.47 0.20 -0.56
H 1.08 0.47 -1.41
C 0.94 -0.09 3.21
H 2.02 1.78 3.21
H 3.32 -0.77 2.17
C -1.00 -0.47 1.66
H -2.62 -0.81 0.32
SMILES: CC(C)(C)c1ccc2c(c1)CCCC2

23
C9H7N5O2
N -1.34 -0.74 -1.25
H 2.21 -0.44 1.02
H 1.22 3.70 -0.81
H 2.02 -1.48 -1.14
C -1.17 -2.31 2.51
H 2.16 1.79 0.43
H -1.37 -1.65 -0.82
C -0.49 0.28 -0.96
N 0.72 -1.26 2.84
H -2.06 -2.84 2.80
H -0.82 3.45 -2.20
N -2.32 -0.32 -2.07
N -2.14 0.93 -2.35
C 0.42 -1.36 1.58
C 0.67 0.40 -0.18
C 0.72 2.75 -0.87
O 1.56 -1.85 -0.38
N -0.77 -2.02 1.32
C 1.30 -0.78 0.52
C -0.41 2.62 -1.64
C -1.02 1.36 -1.68
C 1.25 1.65 -0.16
O -0.35 -1.90 3.48
SMILES: O[C@H](c1ncon1)c1cccc2nn[nH]c12

27
C8H14F2O2Si
C -0.39 1.02 3.21
O -0.52 -0.56 -1.25
Si -0.59 0.33 1.47
O 1.93 1.56 1.38
F 0.84 -1.61 -4.93
H -1.61 -1.76 2.24
C 1.44 0.60 -0.64
H -0.82 -2.02 0.68
H 0.47 0.59 3.75
C 1.05 0.86 0.63
H 0.14 -1.92 2.17
C 1.12 -0.37 -2.96
C -2.07 1.18 0.74
C 0.59 -0.14 -1.55
H -1.90 2.25 0.68
H 1.56 1.68 2.26
H -1.27 0.75 3.79
H -2.30 0.80 -0.26
H 0.90 0.52 -3.55
C 0.48 -1.56 -3.62
H -0.32 2.11 3.24
H -0.61 -1.56 -3.56
F 0.93 -2.70 -3.03
H 2.41 0.95 -0.99
H 2.20 -0.51 -2.96
C -0.73 -1.52 1.65
H -2.94 1.01 1.38
SMILES: C[Si](C)(C)/C(O)=C\C(=O)CC(F)F

18
C7H7NO3
C 0.61 -0.18 0.40
O 2.23 -0.67 -2.01
O 0.13 -0.25 3.36
C -0.47 0.28 1.07
O -1.33 0.89 0.22
H -0.86 -1.97 2.60
C -1.03 -1.06 3.16
H -0.28 0.14 -3.67
H 1.47 -0.69 0.78
C 0.34 0.20 -0.94
C 0.72 0.51 -3.45
C 1.20 -0.04 -2.14
N -0.80 0.84 -1.06
H 1.42 0.21 -4.23
H -1.69 -1.13 4.01
H 0.65 1.59 -3.39
C -0.87 0.23 2.48
H -1.45 1.08 2.83
SMILES: CC(=O)c1cc([C@H]2CO2)on1

25
C11H11NO2
C -0.61 -1.65 -0.78
H -0.90 0.86 0.79
O 0.80 -1.57 2.26
H 0.76 3.25 3.00
C -0.14 0.44 1.44
C -1.43 -0.94 -1.65
H 1.21 2.83 -0.05
C 0.91 -1.93 -2.61
C 0.60 2.72 2.07
H -1.64 -0.23 -3.67
O -0.42 3.27 1.24
C -0.97 -1.84 0.67
H 1.41 0.81 2.79
C 0.93 3.42 0.82
H 1.83 -2.31 -3.02
H 1.32 4.43 0.86
H -1.99 -1.50 0.85
C 0.66 1.25 2.14
N 0.13 -1.25 -3.46
H 1.26 -2.70 -0.64
H -2.37 -0.53 -1.32
H -0.88 -2.88 0.96
C 0.59 -2.15 -1.28
C -0.02 -1.03 1.55
C -1.02 -0.77 -2.97
SMILES: O=C(/C=C/[C@H]1CO1)Cc1ccncc1

24
C11H12O
H -1.33 -2.10 -1.26
H 1.59 2.61 -1.50
C 0.40 -2.03 1.53
H -0.29 0.93 3.02
C 0.61 0.75 -1.12
H -1.85 -0.58 -3.02
C -1.10 0.12 -2.69
C -0.88 1.29 -3.40
C 0.83 1.92 -1.83
H 1.26 1.00 3.87
C -0.28 -1.67 2.83
H 1.20 0.45 2.18
H -1.23 -1.17 2.62
O 0.54 -0.86 3.65
C -0.63 -1.41 -0.80
C -0.36 -0.16 -1.54
H -0.47 -2.57 3.40
H 1.19 0.53 -0.23
H 0.26 3.11 -3.53
C 0.09 2.20 -2.98
C -0.10 -1.73 0.36
C 0.68 0.45 3.15
H 1.33 -2.57 1.59
H -1.46 1.50 -4.29
SMILES: COCC=C=Cc1ccccc1